# Calculated enthalpies of homolysis (isolated molecules, 298.15 K, ±2 kJ/mol)

## O=C(O)CN=CCBr

bond	radicals formed	enthalpy of homolysis (kJ/mol)
C-Br	[CH2]C=NCC(=O)O + [Br]	240.8
C-N	[CH2]C(=O)O + [N]=CCBr	296.2
C-C	O=[C]O + [CH2]N=CCBr	325.5
C-H	O=C(O)[CH]N=CCBr + [H]	348.5
C-H	O=C(O)CN=C[CH]Br + [H]	368.8
C-C	[CH]=NCC(=O)O + [CH2]Br	377.3
C-H	O=C(O)CN=[C]CBr + [H]	417.6
C-O	O=[C]CN=CCBr + [OH]	457.1
O-H	[O]C(=O)CN=CCBr + [H]	462.6

## O=C(O)CN=CCC(F)(F)F

bond	radicals formed	enthalpy of homolysis (kJ/mol)
C-N	[CH2]C(=O)O + [N]=CCC(F)(F)F	294.0
C-C	O=[C]O + [CH2]N=CCC(F)(F)F	327.6
C-H	O=C(O)[CH]N=CCC(F)(F)F + [H]	351.2
C-C	[CH2]C=NCC(=O)O + F[C](F)F	364.4
C-C	[CH]=NCC(=O)O + [CH2]C(F)(F)F	387.1
C-H	O=C(O)CN=C[CH]C(F)(F)F + [H]	388.2
C-H	O=C(O)CN=[C]CC(F)(F)F + [H]	411.8
C-O	O=[C]CN=CCC(F)(F)F + [OH]	456.2
O-H	[O]C(=O)CN=CCC(F)(F)F + [H]	461.9
C-F	O=C(O)CN=CC[C](F)F + [F]	532.6

## O=C(O)CN=CCC1CC1

bond	radicals formed	enthalpy of homolysis (kJ/mol)
C-N	[CH2]C(=O)O + [N]=CCC1CC1	293.4
C-C	O=[C]O + [CH2]N=CCC1CC1	336.1
C-H	O=C(O)[CH]N=CCC1CC1 + [H]	351.9
C-H	O=C(O)CN=C[CH]C1CC1 + [H]	352.9
C-C	[CH2]C=NCC(=O)O + [CH]1CC1	365.8
C-C	[CH]=NCC(=O)O + [CH2]C1CC1	374.8
C-H	O=C(O)CN=[C]CC1CC1 + [H]	410.9
C-H	O=C(O)CN=CC[C]1CC1 + [H]	447.1
C-H	O=C(O)CN=CCC1[CH]C1 + [H]	455.8
C-O	O=[C]CN=CCC1CC1 + [OH]	460.4
O-H	[O]C(=O)CN=CCC1CC1 + [H]	464.2

## O=C(O)CN=CCCl

bond	radicals formed	enthalpy of homolysis (kJ/mol)
C-N	[CH2]C(=O)O + [N]=CCCl	294.8
C-Cl	[CH2]C=NCC(=O)O + [Cl]	295.5
C-C	O=[C]O + [CH2]N=CCCl	327.4
C-H	O=C(O)[CH]N=CCCl + [H]	354.9
C-H	O=C(O)CN=C[CH]Cl + [H]	361.1
C-C	[CH]=NCC(=O)O + [CH2]Cl	369.7
C-H	O=C(O)CN=[C]CCl + [H]	411.3
C-O	O=[C]CN=CCCl + [OH]	456.6
O-H	[O]C(=O)CN=CCCl + [H]	462.2

## O=C(O)CN=CCF

bond	radicals formed	enthalpy of homolysis (kJ/mol)
C-N	[CH2]C(=O)O + [N]=CCF	293.4
C-C	O=[C]O + [CH2]N=CCF	327.8
C-H	O=C(O)[CH]N=CCF + [H]	350.8
C-H	O=C(O)CN=C[CH]F + [H]	364.7
C-C	[CH]=NCC(=O)O + [CH2]F	379.8
C-F	[CH2]C=NCC(=O)O + [F]	409.5
C-H	O=C(O)CN=[C]CF + [H]	411.0
C-O	O=[C]CN=CCF + [OH]	456.5
O-H	[O]C(=O)CN=CCF + [H]	462.2

## O=C(O)CN=CCS

bond	radicals formed	enthalpy of homolysis (kJ/mol)
C-S	[CH2]C=NCC(=O)O + [SH]	263.8
C-N	[CH2]C(=O)O + [N]=CCS	295.2
C-C	O=[C]O + [CH2]N=CCS	330.4
C-H	O=C(O)CN=C[CH]S + [H]	349.1
C-H	O=C(O)[CH]N=CCS + [H]	349.8
C-C	[CH]=NCC(=O)O + [CH2]S	358.5
S-H	O=C(O)CN=CC[S] + [H]	367.7
C-H	O=C(O)CN=[C]CS + [H]	418.8
C-O	O=[C]CN=CCS + [OH]	457.0
O-H	[O]C(=O)CN=CCS + [H]	462.1

## O=C(O)CN=CC[N+](=O)[O-]

bond	radicals formed	enthalpy of homolysis (kJ/mol)
C-N	[CH2]C=NCC(=O)O + O=[N+][O-]	192.6
C-N	[CH2]C(=O)O + [N]=CC[N+](=O)[O-]	296.7
C-C	O=[C]O + [CH2]N=CC[N+](=O)[O-]	326.0
C-H	O=C(O)[CH]N=CC[N+](=O)[O-] + [H]	353.2
C-C	[CH]=NCC(=O)O + [CH2][N+](=O)[O-]	371.2
C-H	O=C(O)CN=C[CH][N+](=O)[O-] + [H]	372.5
C-H	O=C(O)CN=[C]C[N+](=O)[O-] + [H]	414.8
C-O	O=[C]CN=CC[N+](=O)[O-] + [OH]	456.7
O-H	[O]C(=O)CN=CC[N+](=O)[O-] + [H]	463.4

## O=CCC=NCC(=O)O

bond	radicals formed	enthalpy of homolysis (kJ/mol)
C-N	[N]=CCC=O + [CH2]C(=O)O	293.8
C-C	[CH]=O + [CH2]C=NCC(=O)O	296.1
C-C	[CH2]N=CCC=O + O=[C]O	332.3
C-C	[CH2]C=O + [CH]=NCC(=O)O	350.8
C-H	O=CCC=N[CH]C(=O)O + [H]	351.6
C-H	O=C[CH]C=NCC(=O)O + [H]	355.0
C-H	O=[C]CC=NCC(=O)O + [H]	376.0
C-H	O=CC[C]=NCC(=O)O + [H]	413.4
C-O	O=[C]CN=CCC=O + [OH]	457.9
O-H	[O]C(=O)CN=CCC=O + [H]	462.3